## Computed geometry of O=[N+]([O-])c1ccn[nH]1, C3H3N3O2 (isolated molecules, Å, at the energy minimum)

11
O=[N+]([O-])c1ccn[nH]1
C -0.000 -0.279 -0.290
N 0.022 -1.271 -1.320
H -1.642 -1.028 0.793
C 0.261 1.368 1.103
O -0.832 -2.151 -1.253
N -0.780 0.667 1.557
O 0.881 -1.171 -2.180
H 1.629 1.143 -0.669
C 0.800 0.815 -0.070
N -0.922 -0.335 0.689
H 0.583 2.243 1.639

Rotational constants (GHz): 5.539, 1.723, 1.314